## Isomers, calculated (isolated molecules, 298.15 K)

### C7H9N3O2S (±2 kJ/mol)

isomer	ΔH relative to the lowest isomer listed (kJ/mol)
O=S(=O)(Nc1ncccn1)C1CC1	0.0
COc1nnncc1C(=O)CSC	128.1

### C15H17ClN4O2 (±1.3 kJ/mol)

isomer	ΔH relative to the lowest isomer listed (kJ/mol)
Cc1c(Cl)ccc(NO)c1/N=C(\N)c1ccc(CCO)cn1	0.0
Cc1c(Cl)ccc(NO)c1/N=C(/N)c1ccc(CCO)cn1	19.3

### C12H14 (±0.9 kJ/mol)

isomer	ΔH relative to the lowest isomer listed (kJ/mol)
c1ccc([C@H]2[C@H]3CCC[C@H]32)cc1	0.0
c1ccc([C@@H]2[C@H]3CCC[C@H]32)cc1	5.2